Isomers, calculated (gas phase, 298.15 K)

**C7H10FPSi (±1.9 kJ/mol)**

isomer                    enthalpy above the lowest of these (kJ/mol)
Fc1ccc(C[P@@H][SiH3])cc1  0
Fc1ccc([P@@H]C[SiH3])cc1  6

**C6H13N3O2 (±0.9 kJ/mol)**

isomer                        enthalpy above the lowest of these (kJ/mol)
NN[C@@H]1CNC[C@@H](C(=O)O)C1  0
NN[C@@H]1CNC[C@H](C(=O)O)C1   2